Reaction thermochemistry, calculated (isolated molecules, 298.15 K, machine-learned potential, ±3 kJ/mol):

reaction	reaction enthalpy (kJ/mol)	Gibbs energy of reaction (kJ/mol)
CSC(Nc1ccc(C(F)(F)F)cc1)C(=O)O + CO → COC(=O)C(Nc1ccc(C(F)(F)F)cc1)SC + O	-29	-25
CSNC(C(=O)O)P(C)C → CSNCP(C)C + O=C=O	-21	-71
CSNC(O)C(=O)O + ClCl → CSNC(O)(Cl)C(=O)O + Cl	-126	-122
C[Si](C)(C)C(NS)C(=O)O + ClCl → C[Si](C)(CCl)C(NS)C(=O)O + Cl	-99	-95
C[Si](C)(C)C(N[SiH3])C(=O)O + C → CC(N[SiH3])[Si](C)(C)C + O=CO	51	42
C[Si](C)(C)NC(C(=O)O)C(F)F + CO → COC(=O)C(N[Si](C)(C)C)C(F)F + O	-16	-13
C[Si](C)(C)NC(Cc1ccccc1)C(=O)O + ClCl → C[Si](C)(CCl)NC(Cc1ccccc1)C(=O)O + Cl	-107	-105
Cc1ccc(C(N)C(=O)O)cc1 + ClCl → Cc1ccc(C(N)C(=O)O)cc1Cl + Cl	-127	-123
Cc1ccc(NC(B(O)O)C(=O)O)cc1 + O[N+](=O)[O-] → Cc1ccc(NC(B(O)O)C(=O)O)cc1[N+](=O)[O-] + O	-118	-108
N#CC(N)C(=O)O → N#CCN + O=C=O	-44	-88
N#CC(Nc1cccs1)C(=O)O → N#CCNc1cccs1 + O=C=O	-45	-89
N#CCC(NBr)C(=O)O + C → C#N + CCC(NBr)C(=O)O	27	22